Bond dissociation enthalpies (computed, gas phase, 298.15 K, machine-learned potential, ±1.9 kJ/mol)

Cc1ccc(C#N)nn1:

bond: radicals formed | bond dissociation enthalpy (kJ/mol)
- C-C: [CH3] (methyl radical) + N#Cc1cc[c]nn1 | 432.8
- C-C: Cc1cc[c]nn1 + [C]#N | 527.6
- C-H: [CH2]c1ccc(C#N)nn1 + [H] (hydrogen atom) | 382.1
- C-H: Cc1[c]cc(C#N)nn1 + [H] (hydrogen atom) | 466.6
- C-H: Cc1c[c]c(C#N)nn1 + [H] (hydrogen atom) | 471.0

Cc1ccc(C)nn1:

- C-C: [CH3] (methyl radical) + Cc1cc[c]nn1 | 424.7
- C-H: [CH2]c1ccc(C)nn1 + [H] (hydrogen atom) | 383.6
- C-H: Cc1[c]cc(C)nn1 + [H] (hydrogen atom) | 461.8

Cc1ccc(Cl)nn1:

- C-C: [CH3] (methyl radical) + Clc1cc[c]nn1 | 429.8
- C-Cl: Cc1cc[c]nn1 + [Cl] (chlorine atom) | 388.3
- C-H: [CH2]c1ccc(Cl)nn1 + [H] (hydrogen atom) | 384.1
- C-H: Cc1[c]cc(Cl)nn1 + [H] (hydrogen atom) | 464.7
- C-H: Cc1c[c]c(Cl)nn1 + [H] (hydrogen atom) | 470.8